## Geometry and vibrations of N#CC/C=C(\O)Cc1cccs1, C9H9NOS, calculated (gas phase, Å, at the energy minimum)

21
C9H9NOS
H 0.36 -1.42 -0.73
S 0.41 1.93 -1.29
H 0.31 -1.81 3.66
C 0.82 -1.12 2.98
C -0.05 0.77 -3.53
H -0.78 0.40 2.61
N 2.26 0.51 4.43
C 0.68 1.79 -2.98
C -0.17 -0.36 2.14
H -0.02 0.52 -4.57
C 1.63 -0.21 3.79
H 1.47 -1.71 2.34
H -1.78 0.93 0.54
C -1.34 0.12 -0.03
H -2.14 -0.57 -0.31
C -0.70 0.62 -1.30
H -1.50 -0.73 -2.78
H 1.35 2.46 -3.47
C -0.84 0.10 -2.56
O 0.37 -1.59 0.22
C -0.34 -0.61 0.84

Vibrational wavenumbers, cm⁻¹: 21, 31, 61, 85, 109, 213, 252, 275, 298, 356, 366, 424, 494, 513, 564, 580, 591, 670, 717, 723, 764, 802, 847, 871, 880, 917, 929, 948, 970, 1059, 1092, 1099, 1149, 1191, 1221, 1243, 1282, 1300, 1325, 1352, 1396, 1404, 1472, 1476, 1482, 1575, 1767, 2297, 3043, 3052, 3108, 3117, 3203, 3209, 3227, 3256, 3765
Zero-point energy: 421.3 kJ/mol
Entropy at 298.15 K (vibrations below 60 cm^-1 counted as 60): 455.7 J/(mol K)
Rotational constants (GHz): 1.763, 0.396, 0.354